# Reaction enthalpies from bond strengths, calculated (isolated molecules, 298.15 K, bond dissociation enthalpies in kJ/mol, ±2 kJ/mol)

OB(O)c1cnoc1 + C (methane) → CB(O)O + c1cnoc1; broken B-C in OB(O)c1cnoc1 533.5, C-H in C (methane) 438.0; formed B-C in CB(O)O 440.7, C-H in c1cnoc1 508.8; ΔH 971.5 - 949.5 = 22.0 kJ/mol